Electron affinities of radicals (computed, gas phase, 298.15 K, machine-learned potential, ±1.9 kJ/mol)

| radical | anion | electron affinity (kJ/mol) |
| --- | --- | --- |
| C=CCC=C[N]C(C)=O | C=CCC=C[N-]C(C)=O | 240 |
| [CH2]C(=O)NC=CCC=C | C=CCC=CNC([CH2-])=O | 182 |
| [CH2]C(=O)OC=CCC=C | C=CCC=COC([CH2-])=O | 211 |
| C=C[CH]C=O | C=C[CH-]C=O | 187 |
| C=CC[CH]C(C)=O | C=CC[CH-]C(C)=O | 176 |
| [CH2]C(=O)CCC=C | C=CCCC([CH2-])=O | 187 |